A distorted molecule: calculated positions (bohr) and forces (hartree/bohr, ±0.00018); atoms in the order of the SMILES, hydrogens last

C=CC[C@@H]1C(=O)NC(=O)[C@@H]1CC(=O)O

Energy above the relaxed shape: 0.4343 hartree

atom x y z Fx Fy Fz
C1 0.237 4.407 2.896 0.3791 -0.1152 0.2639
C2 1.363 2.149 3.961 -0.0067 0.1143 -0.0253
C3 0.903 -0.262 3.273 -0.0534 -0.0437 -0.1657
C4 -1.761 -0.209 1.308 0.0673 -0.0167 -0.0407
C5 -2.694 -2.849 0.895 -0.0675 -0.0717 0.1382
O6 -3.264 -4.408 2.868 0.0368 0.0745 -0.1144
N7 -3.517 -3.202 -1.592 -0.0081 -0.0940 0.1705
C8 -2.896 -1.314 -2.805 -0.0226 0.0334 -0.2094
O9 -3.248 -1.314 -5.106 -0.0039 0.0147 -0.0163
C10 -1.565 0.582 -1.683 0.0622 0.1218 0.1215
C11 1.144 0.950 -2.669 -0.0891 0.2076 0.1037
C12 2.389 -1.042 -2.807 0.2296 -0.3278 -0.0233
O13 2.050 -3.326 -2.262 -0.0531 0.0477 0.0126
O14 4.965 -1.017 -3.810 0.0205 -0.0253 -0.0224
H15 -1.126 4.863 2.219 -0.2938 0.0797 -0.1608
H16 1.223 5.848 4.225 -0.0248 -0.0057 -0.0358
H17 2.902 1.903 5.304 0.0049 0.0402 0.0048
H18 -0.251 -1.194 4.332 -0.0435 -0.0739 0.0933
H19 2.092 -1.403 2.050 0.0163 -0.0001 0.0162
H20 -2.840 1.117 2.359 -0.0247 -0.0013 0.0041
H21 -4.426 -4.806 -1.914 -0.0055 -0.0076 -0.0215
H22 -2.280 2.605 -1.554 -0.0082 -0.0313 -0.0206
H23 2.582 2.663 -1.149 -0.0465 -0.0533 -0.0407
H24 1.342 1.834 -4.345 -0.0060 0.0389 -0.0588
H25 5.828 -3.069 -4.192 -0.0593 0.0948 0.0269